# Computed conformers (gas phase, atoms numbered as in the SMILES, hydrogens last, ±0.1 kcal/mol)

## C#CCOC(=O)[C@H](O)C#N

conformer: shape | relative energy (kcal/mol)
1: C2-C3-O4-C5 -81°; C3-O4-C5-O6 -1°; O4-C5-C7-O8 -173°; C5-C7-O8-H15 -14°; hydrogen bond O8-H···O6 2.08 Å | 0.00
2: C2-C3-O4-C5 78°; C3-O4-C5-O6 5°; O4-C5-C7-O8 -168°; C5-C7-O8-H15 -20°; hydrogen bond O8-H···O6 2.11 Å | 0.14
3: C2-C3-O4-C5 -178°; C3-O4-C5-O6 3°; O4-C5-C7-O8 -167°; C5-C7-O8-H15 -21°; hydrogen bond O8-H···O6 2.11 Å | 0.26
4: C2-C3-O4-C5 176°; C3-O4-C5-O6 0°; O4-C5-C7-O8 35°; C5-C7-O8-H15 -50° | 2.26
5: C2-C3-O4-C5 -81°; C3-O4-C5-O6 -4°; O4-C5-C7-O8 34°; C5-C7-O8-H15 -51° | 2.46

## C#CCOC(=O)[C@H](O)C(C)C

1: C2-C3-O4-C5 81°; C3-O4-C5-O6 4°; O4-C5-C7-O8 -173°; C5-C7-O8-H16 -8°; C5-C7-C9-C10 -179°; hydrogen bond O8-H···O6 2.06 Å | 0.00
2: C2-C3-O4-C5 176°; C3-O4-C5-O6 0°; O4-C5-C7-O8 -178°; C5-C7-O8-H16 -1°; C5-C7-C9-C10 -179°; hydrogen bond O8-H···O6 2.05 Å | 0.27

## C#CCOC(=O)[C@H](O)C=C

1: C2-C3-O4-C5 -178°; C3-O4-C5-O6 1°; O4-C5-C7-O8 -172°; C5-C7-O8-H15 -10°; C5-C7-C9-C10 118°; hydrogen bond O8-H···O6 2.06 Å | 0.00
2: C2-C3-O4-C5 -82°; C3-O4-C5-O6 -1°; O4-C5-C7-O8 -176°; C5-C7-O8-H15 -3°; C5-C7-C9-C10 119°; hydrogen bond O8-H···O6 2.05 Å | 0.11
3: C2-C3-O4-C5 80°; C3-O4-C5-O6 4°; O4-C5-C7-O8 -168°; C5-C7-O8-H15 -9°; C5-C7-C9-C10 -114°; hydrogen bond O8-H···O6 2.06 Å | 1.04
4: C2-C3-O4-C5 -178°; C3-O4-C5-O6 2°; O4-C5-C7-O8 -167°; C5-C7-O8-H15 -11°; C5-C7-C9-C10 -112°; hydrogen bond O8-H···O6 2.06 Å | 1.08
5: C2-C3-O4-C5 179°; C3-O4-C5-O6 2°; O4-C5-C7-O8 -154°; C5-C7-O8-H15 -38°; C5-C7-C9-C10 2° | 2.00

## C#CCOC(=O)[C@H](O)CC

1: C2-C3-O4-C5 177°; C3-O4-C5-O6 0°; O4-C5-C7-O8 -179°; C5-C7-O8-H15 2°; C5-C7-C9-C10 57°; hydrogen bond O8-H···O6 2.06 Å | 0.00
2: C2-C3-O4-C5 -178°; C3-O4-C5-O6 0°; O4-C5-C7-O8 -177°; C5-C7-O8-H15 -1°; C5-C7-C9-C10 57°; hydrogen bond O8-H···O6 2.06 Å | 0.00
3: C2-C3-O4-C5 -80°; C3-O4-C5-O6 -2°; O4-C5-C7-O8 180°; C5-C7-O8-H15 4°; C5-C7-C9-C10 56°; hydrogen bond O8-H···O6 2.06 Å | 0.13
4: C2-C3-O4-C5 80°; C3-O4-C5-O6 4°; O4-C5-C7-O8 -168°; C5-C7-O8-H15 -13°; C5-C7-C9-C10 -179°; hydrogen bond O8-H···O6 2.07 Å | 0.20
5: C2-C3-O4-C5 -80°; C3-O4-C5-O6 -2°; O4-C5-C7-O8 -177°; C5-C7-O8-H15 0°; C5-C7-C9-C10 -180°; hydrogen bond O8-H···O6 2.05 Å | 0.36

## C#CCOC(=O)[C@H](O)CN

1: C2-C3-O4-C5 -178°; C3-O4-C5-O6 3°; O4-C5-C7-O8 178°; C5-C7-O8-H15 5°; C5-C7-C9-N10 55°; hydrogen bond O8-H···O6 2.04 Å | 0.00
2: C2-C3-O4-C5 -176°; C3-O4-C5-O6 3°; O4-C5-C7-O8 179°; C5-C7-O8-H15 5°; C5-C7-C9-N10 55°; hydrogen bond O8-H···O6 2.04 Å | 0.01
3: C2-C3-O4-C5 80°; C3-O4-C5-O6 4°; O4-C5-C7-O8 -169°; C5-C7-O8-H15 -13°; C5-C7-C9-N10 176°; hydrogen bond O8-H···O6 2.08 Å | 1.20
4: C2-C3-O4-C5 -179°; C3-O4-C5-O6 1°; O4-C5-C7-O8 -172°; C5-C7-O8-H15 -10°; C5-C7-C9-N10 176°; hydrogen bond O8-H···O6 2.08 Å | 1.27
5: C2-C3-O4-C5 -178°; C3-O4-C5-O6 0°; O4-C5-C7-O8 -175°; C5-C7-O8-H15 -5°; C5-C7-C9-N10 -179°; hydrogen bond O8-H···O6 2.06 Å | 1.42